## Conformers (calculated, gas phase, atoms numbered as in the SMILES, hydrogens last, machine-learned potential, ±0.4 kJ/mol)

### CON(/C=N\O)c1nc(CN)co1

conformer: shape, ΔE (kJ/mol)
1: C1-O2-N3-C4 -123°; O2-N3-C4-N5 51°; C4-N5-O6-H18 178°; O2-N3-C7-N8 153°; N8-C9-C10-N11 -58°, 0.00
2: C1-O2-N3-C4 -123°; O2-N3-C4-N5 50°; C4-N5-O6-H18 178°; O2-N3-C7-N8 153°; N8-C9-C10-N11 170°, 1.48
3: C1-O2-N3-C4 123°; O2-N3-C4-N5 -51°; C4-N5-O6-H18 -178°; O2-N3-C7-N8 -155°; N8-C9-C10-N11 -63°, 3.50
4: C1-O2-N3-C4 125°; O2-N3-C4-N5 -49°; C4-N5-O6-H18 -178°; O2-N3-C7-N8 16°; N8-C9-C10-N11 59°, 8.13
5: C1-O2-N3-C4 108°; O2-N3-C4-N5 -166°; C4-N5-O6-H18 -44°; O2-N3-C7-N8 -155°; N8-C9-C10-N11 61°; hydrogen bond O6-H···N8 1.79 Å, 10.89

### CON(c1cnn(C)c1)[C@H](O)C(F)(F)C(C)=O

1: C1-O2-N3-C4 -94°; O2-N3-C4-C5 -69°; O2-N3-C10-O11 50°; N3-C10-O11-H27 -61°; N3-C10-C12-F13 84°, 0.00
2: C1-O2-N3-C4 120°; O2-N3-C4-C5 180°; O2-N3-C10-O11 83°; N3-C10-O11-H27 -94°; N3-C10-C12-F13 -171°; hydrogen bond O11-H···O17 1.91 Å, 1.83
3: C1-O2-N3-C4 -110°; O2-N3-C4-C5 175°; O2-N3-C10-O11 45°; N3-C10-O11-H27 -47°; N3-C10-C12-F13 -52°; hydrogen bond O11-H···O2 2.15 Å, 2.47
4: C1-O2-N3-C4 -109°; O2-N3-C4-C5 7°; O2-N3-C10-O11 47°; N3-C10-O11-H27 -54°; N3-C10-C12-F13 78°, 7.28
5: C1-O2-N3-C4 -111°; O2-N3-C4-C5 174°; O2-N3-C10-O11 -155°; N3-C10-O11-H27 -112°; N3-C10-C12-F13 -162°; hydrogen bond O11-H···O17 1.87 Å, 11.45

### CO/N=C(/Br)[C@H]1CNCC[C@H]1NCc1nnc(NN)n1C(C)(C)C

1: C1-O2-N3-C4 -176°; N3-C4-C6-C7 157°; C10-C11-N12-C13 -150°; C11-N12-C13-C14 172°; N12-C13-C14-N15 106°; C4 on C6 equatorial; N12 on C11 axial, 0.00
2: C1-O2-N3-C4 -169°; N3-C4-C6-C7 -38°; C10-C11-N12-C13 -83°; C11-N12-C13-C14 -161°; N12-C13-C14-N15 26°; C4 on C6 equatorial; N12 on C11 axial; hydrogen bond N12-H···O2 2.21 Å, 8.11
3: C1-O2-N3-C4 171°; N3-C4-C6-C7 127°; C10-C11-N12-C13 -163°; C11-N12-C13-C14 -173°; N12-C13-C14-N15 85°; C4 on C6 axial; N12 on C11 equatorial, 11.38
4: C1-O2-N3-C4 -173°; N3-C4-C6-C7 -17°; C10-C11-N12-C13 -76°; C11-N12-C13-C14 153°; N12-C13-C14-N15 -17°; C4 on C6 equatorial; N12 on C11 axial; hydrogen bond N12-H···N15 2.13 Å, 14.33
5: C1-O2-N3-C4 175°; N3-C4-C6-C7 79°; C10-C11-N12-C13 -67°; C11-N12-C13-C14 -174°; N12-C13-C14-N15 94°; C4 on C6 axial; N12 on C11 equatorial, 18.97

### CO/N=C(/Br)[C@H]1CNCC[C@@H]1NCc1nnc(NN)n1C(C)(C)C

1: C1-O2-N3-C4 -178°; N3-C4-C6-C7 133°; C10-C11-N12-C13 54°; C11-N12-C13-C14 65°; N12-C13-C14-N15 -104°; C4 on C6 equatorial; N12 on C11 equatorial, 0.00
2: C1-O2-N3-C4 167°; N3-C4-C6-C7 121°; C10-C11-N12-C13 -68°; C11-N12-C13-C14 -169°; N12-C13-C14-N15 106°; C4 on C6 equatorial; N12 on C11 equatorial, 3.28
3: C1-O2-N3-C4 178°; N3-C4-C6-C7 -68°; C10-C11-N12-C13 172°; C11-N12-C13-C14 -60°; N12-C13-C14-N15 -17°; C4 on C6 equatorial; N12 on C11 equatorial, 9.77
4: C1-O2-N3-C4 167°; N3-C4-C6-C7 122°; C10-C11-N12-C13 -67°; C11-N12-C13-C14 -169°; N12-C13-C14-N15 91°; C4 on C6 equatorial; N12 on C11 equatorial, 10.32
5: C1-O2-N3-C4 170°; N3-C4-C6-C7 -66°; C10-C11-N12-C13 144°; C11-N12-C13-C14 -72°; N12-C13-C14-N15 -3°; C4 on C6 equatorial; N12 on C11 equatorial, 23.85

### CO/N=C(\Br)[C@H]1CNCC[C@@H]1NCc1nnc(NN)n1C(C)(C)C

1: C1-O2-N3-C4 179°; N3-C4-C6-C7 -110°; C10-C11-N12-C13 152°; C11-N12-C13-C14 -171°; N12-C13-C14-N15 102°; C4 on C6 axial; N12 on C11 axial, 0.00
2: C1-O2-N3-C4 -178°; N3-C4-C6-C7 -123°; C10-C11-N12-C13 73°; C11-N12-C13-C14 -178°; N12-C13-C14-N15 106°; C4 on C6 axial; N12 on C11 axial, 3.31
3: C1-O2-N3-C4 180°; N3-C4-C6-C7 -93°; C10-C11-N12-C13 -180°; C11-N12-C13-C14 -66°; N12-C13-C14-N15 -15°, 10.01
4: C1-O2-N3-C4 180°; N3-C4-C6-C7 -14°; C10-C11-N12-C13 170°; C11-N12-C13-C14 94°; N12-C13-C14-N15 22°; C4 on C6 axial; N12 on C11 axial, 11.64
5: C1-O2-N3-C4 179°; N3-C4-C6-C7 -95°; C10-C11-N12-C13 76°; C11-N12-C13-C14 73°; N12-C13-C14-N15 -104°, 11.72

### CO/N=C(\C#Cn1cncn1)c1nccc(C(N)=O)n1

1: C1-O2-N3-C4 -179°; N3-C4-C12-N13 -1°; C15-C16-C17-N18 -179°; C16-C17-N18-H28 180°, 0.00
2: C1-O2-N3-C4 180°; N3-C4-C12-N13 179°; C15-C16-C17-N18 -179°; C16-C17-N18-H28 -179°, 3.34
3: C1-O2-N3-C4 -179°; N3-C4-C12-N13 180°; C15-C16-C17-N18 180°; C16-C17-N18-H28 0°, 4.41